Tautomers (computed, gas phase, 298.15 K, ±0.02 eV)

| tautomer A | tautomer B | ΔH (A to B) (eV) | ΔG (A to B) (eV) |
| --- | --- | --- | --- |
| COc1ccc([SiH2]CC(N)=O)cc1 | COc1ccc([SiH2]C=C(N)O)cc1 | 0.811 | 0.820 |
| COc1ccc([SiH2]CC(N)=O)cc1 | COc1ccc([SiH2]CC(=N)O)cc1 | 0.517 | 0.521 |